Isomers of C3H9NO2Si, computed (gas phase, 298.15 K, from a machine-learned potential, ±0.3 kcal/mol)

isomer: relative enthalpy (kcal/mol)
- NC(=O)C[SiH2]CO: 0.0
- OC/C(C[SiH3])=N/O: 53.4